Computed enthalpies of isomers (gas phase, 298.15 K):

**C7H11F3N2O (±0.01 eV)**

isomer: relative enthalpy (eV)
NC(=O)[C@@H]1CCC[C@@H](C(F)(F)F)N1: 0.011
NC(=O)[C@@H]1CCC[C@H](C(F)(F)F)N1: 0.000

**C18H29N3O2S (±0.015 eV)**

C(=N/[C@@H]1CC[C@H]2CCCN[C@@H]2SC1)/N1CO[C@@]23CCC[C@@H]2OC[C@H]13: 0.643
C(=N/[C@@H]1CC[C@@H]2CCCN[C@@H]2SC1)/N1CO[C@@]23CCC[C@@H]2OC[C@@H]13: 0.154
C(=N/[C@@H]1CC[C@@H]2CCCN[C@@H]2SC1)/N1CO[C@]23CCC[C@H]2OC[C@H]13: 0.000

**C12H12O4 (±0.011 eV)**

COc1ccc([C@@H](C=O)/C=C/C(=O)O)cc1: 0.006
COc1ccc([C@@H](C=O)/C=C\C(=O)O)cc1: 0.000

**C9H12F2S (±0.01 eV)**

C=C[C@@H](S/C=C\C(=C)C)C(F)F: 0.100
C=C[C@@H](S/C=C/C(=C)C)C(F)F: 0.000

**C5H7NO4 (±0.02 eV)**

CC(=O)/C=C/[C@@H](O)[N+](=O)[O-]: 3.964
O=CCN(C=O)CC(=O)O: 0.531
C=CN(CC(=O)O)C(=O)O: 0.000

**C8H13F3O2S (±0.01 eV)**

CS(=O)(=O)[C@@H]1CCC[C@@H](C(F)(F)F)C1: 0.030
CS(=O)(=O)[C@@H]1CCC[C@H](C(F)(F)F)C1: 0.000

**C8H15BFNO2 (±0.01 eV)**

N[C@@H]1CC[C@@]2(F)C[C@@H](B(O)O)C[C@H]12: 0.341
N[C@@H]1CC[C@@]2(F)C[C@H](B(O)O)C[C@H]12: 0.246
N[C@@H]1CC[C@@]2(F)C[C@@H](B(O)O)C[C@@H]12: 0.004
N[C@@H]1CC[C@@]2(F)C[C@H](B(O)O)C[C@@H]12: 0.000

**C7H11NO2 (±0.009 eV)**

N/C=C(/CC(=O)O)C1CC1: 0.044
N/C=C(\CC(=O)O)C1CC1: 0.000